Bonds broken and formed (calculated, gas phase, 298.15 K, bond dissociation enthalpies in kJ/mol, machine-learned potential, ±1.9 kJ/mol)

CC#CCOC + bromine, BrBr → hydrogen bromide, Br + CC#CCOCBr; broken H-C in CC#CCOC 404.7, Br-Br in bromine, BrBr 192.5; formed H-Br in hydrogen bromide, Br 364.7, C-Br in CC#CCOCBr 293.8; ΔH 597.2 - 658.5 = -61.3 kJ/mol